## Pair of linked rings of single atoms of Si, Si24, calculated

Start (Å):
Si (4.17, 0.01, 0.10); Si (3.28, 1.96, -0.07); Si (1.95, 3.38, -0.05); Si (0.01, 3.98, -0.04); Si (-2.10, 3.59, -0.05); Si (-3.48, 1.94, 0.01); Si (-3.88, -0.07, -0.02); Si (-3.43, -2.04, -0.02); Si (-1.99, -3.64, 0.03); Si (-0.01, -3.95, -0.06); Si (1.96, -3.33, 0.08); Si (3.47, -2.01, 0.04); Si (8.32, -0.01, 0.04); Si (7.60, -0.07, 2.09); Si (6.06, 0.14, 3.35); Si (4.21, 0.12, 4.00); Si (2.11, -0.02, 3.64); Si (0.72, -0.07, 1.92); Si (0.23, 0.06, 0.11); Si (0.75, 0.02, -1.98); Si (2.07, -0.11, -3.57); Si (4.18, 0.02, -4.02); Si (6.10, -0.04, -3.46); Si (7.49, 0.02, -1.87)

Relaxed: Si24
Energy released: 2865 kJ/mol, ±2%

Relaxed positions (Å):
Si 6.51 -0.07 0.30
Si 2.75 0.67 0.23
Si 1.95 2.72 -0.78
Si -0.09 3.50 0.28
Si -2.25 4.32 0.11
Si -1.94 2.13 -0.43
Si -0.99 0.07 -1.15
Si -2.18 -1.90 -1.17
Si -1.31 -3.99 -1.12
Si 0.25 -2.35 -0.88
Si 1.82 -1.65 0.70
Si 3.99 -2.60 0.87
Si 8.66 -0.07 0.95
Si 7.09 -0.58 2.56
Si 4.85 -0.77 2.04
Si 3.50 1.11 2.51
Si 2.13 0.58 4.28
Si 1.22 -0.02 2.26
Si 0.26 1.20 0.50
Si 0.99 0.96 -2.05
Si 2.34 0.25 -3.77
Si 1.79 -1.52 -2.41
Si 4.03 -1.32 -2.95
Si 4.41 -0.78 -0.66

## Spiral of single atoms of Ca and F, Ca16F12

Start (Å):
Ca -0.57 1.32 -0.02
Ca -2.30 -0.16 0.08
Ca 0.24 -3.33 -0.04
Ca 2.48 -2.98 0.09
Ca 4.11 -1.33 0.05
F 4.54 0.99 -0.05
F 3.84 3.12 -0.04
F 2.25 4.80 0.01
Ca 0.12 5.72 0.06
F -2.28 5.36 -0.08
F -4.21 4.33 0.03
Ca -5.69 2.69 0.06
Ca -6.65 0.55 0.04
Ca -6.84 -1.88 0.04
F -5.98 -3.99 0.02
F -4.55 -5.88 0.07
Ca -2.53 -7.18 -0.15
F -0.39 -7.75 -0.12
Ca 1.93 -7.77 -0.03
Ca 4.08 -7.13 -0.01
Ca 6.12 -5.78 0.02
F 7.64 -4.06 -0.10
F 8.76 -1.92 0.05
Ca 9.01 0.30 0.03
Ca 8.92 2.71 0.04
F 8.11 4.91 -0.03
Ca 6.79 6.75 -0.03
F 5.11 8.52 0.01

Relaxed: Ca16F12
Energy released: 5029 kJ/mol, ±2%

Heated to 2200 K, 1.5 ps at each temperature: Ca15F12 and Ca